Computed deprotonation enthalpies (gas phase, 298.15 K, machine-learned potential, ±0.5 kcal/mol)

CC(=O)NC1COC(OS(C)(=O)=O)C1:

| ion formed | atom | deprotonation enthalpy (kcal/mol) |
| --- | --- | --- |
| CC(=O)[N-]C1COC(OS(C)(=O)=O)C1 | N | 346.0 |
| [CH2-]S(=O)(=O)OC1CC(NC(C)=O)CO1 | C | 356.8 |
| [CH2-]C(=O)NC1COC(OS(C)(=O)=O)C1 | C | 367.3 |

N=C(CC1CCC1)C(N)=O:

| ion formed | atom | deprotonation enthalpy (kcal/mol) |
| --- | --- | --- |
| N=C(CC1CCC1)C([NH-])=O | N | 361.1 |

CC(CC(F)(F)F)[N+](=O)[O-]:

| ion formed | atom | deprotonation enthalpy (kcal/mol) |
| --- | --- | --- |
| C[C-](CC(F)(F)F)[N+](=O)[O-] | C | 346.5 |

CSc1c[nH]c([N+](=O)[O-])n1:

| ion formed | atom | deprotonation enthalpy (kcal/mol) |
| --- | --- | --- |
| CSc1c[n-]c([N+](=O)[O-])n1 | N | 323.8 |

OCCc1ccsn1:

| ion formed | atom | deprotonation enthalpy (kcal/mol) |
| --- | --- | --- |
| [O-]CCc1ccsn1 | O | 368.6 |

CC(C)c1ccc(N)nn1:

| ion formed | atom | deprotonation enthalpy (kcal/mol) |
| --- | --- | --- |
| CC(C)c1ccc([NH-])nn1 | N | 357.5 |

O=C(O)C1CCCCc2cc3nn[nH]c3nc21:

| ion formed | atom | deprotonation enthalpy (kcal/mol) |
| --- | --- | --- |
| O=C(O)C1CCCCc2cc3nn[n-]c3nc21 | N | 322.2 |
| O=C([O-])C1CCCCc2cc3nn[nH]c3nc21 | O | 332.9 |
| O=C(O)[C-]1CCCCc2cc3nn[nH]c3nc21 | C | 336.2 |